**Computed acidities (isolated molecules, 298.15 K, machine-learned potential, ±1.9 kJ/mol)**

OC1NCC2CCCC21:

ion formed: atom; deprotonation enthalpy (kJ/mol)
- [O-]C1NCC2CCCC21: O; 1551.4
- OC1[N-]CC2CCCC21: N; 1591.1

N#CCC1COOC1:

- N#C[CH-]C1COOC1: C; 1521.4

NCS(=O)(=O)NCO:

- NCS(=O)(=O)[N-]CO: N; 1418.7
- NCS(=O)(=O)NC[O-]: O; 1447.3
- N[CH-]S(=O)(=O)NCO: C; 1521.0